Deprotonation enthalpies, calculated (gas phase, 298.15 K, machine-learned potential, ±2 kJ/mol)

**CC1CC(C)N(C(=O)Nc2[nH]nc(N(C)C)c2Br)C1S(N)(=O)=O**

ion formed	atom	deprotonation enthalpy (kJ/mol)
CC1CC(C)N(C(=O)[N-]c2[nH]nc(N(C)C)c2Br)C1S(N)(=O)=O	N	1349
CC1CC(C)N(C(=O)Nc2[nH]nc(N(C)C)c2Br)C1S([NH-])(=O)=O	N	1355
CC1CC(C)N(C(=O)Nc2[n-]nc(N(C)C)c2Br)C1S(N)(=O)=O	N	1396
CC1CC(C)N(C(=O)Nc2[nH]nc(N(C)C)c2Br)[C-]1S(N)(=O)=O	C	1460

**CNC(=O)CNC(C)=O**

ion formed	atom	deprotonation enthalpy (kJ/mol)
CNC(=O)C[N-]C(C)=O	N	1456
C[N-]C(=O)CNC(C)=O	N	1464
[CH2-]C(=O)NCC(=O)NC	C	1525
CNC(=O)[CH-]NC(C)=O	C	1527

**O=C(NCC(O)OC(F)(F)F)c1nccn1COCO**

ion formed	atom	deprotonation enthalpy (kJ/mol)
O=C([N-]CC(O)OC(F)(F)F)c1nccn1COCO	N	1429
O=C(NCC(O)OC(F)(F)F)c1nccn1COC[O-]	O	1446

**C#Cc1ccc(CC)cc1Br**

ion formed	atom	deprotonation enthalpy (kJ/mol)
[C-]#Cc1ccc(CC)cc1Br	C	1541

**O=C(O)COC(=O)CC(=O)O**

ion formed	atom	deprotonation enthalpy (kJ/mol)
O=C([O-])CC(=O)OCC(=O)O	O	1324
O=C([O-])COC(=O)CC(=O)O	O	1326
O=C(O)[CH-]C(=O)OCC(=O)O	C	1390
O=C(O)[CH-]OC(=O)CC(=O)O	C	1444

**C=NC(=O)Cc1ccc(C#N)cc1**

ion formed	atom	deprotonation enthalpy (kJ/mol)
C=NC(=O)[CH-]c1ccc(C#N)cc1	C	1386

**Cc1ccc(C(O)C=CO)cc1**

ion formed	atom	deprotonation enthalpy (kJ/mol)
Cc1ccc(C(O)C=C[O-])cc1	O	1438

**C[Si](C)(C)c1cccc(NCc2ccccc2)c1**

ion formed	atom	deprotonation enthalpy (kJ/mol)
C[Si](C)(C)c1cccc([N-]Cc2ccccc2)c1	N	1496

**Cc1cc(CN)oc1C#N**

ion formed	atom	deprotonation enthalpy (kJ/mol)
Cc1cc(C[NH-])oc1C#N	N	1595